Computed positions (bohr), a relaxed molecule. Atoms in no particular order

atom	x (bohr)	y (bohr)	z (bohr)
N1	3.606	0.649	1.665
H2	2.499	1.149	-4.113
C3	-2.316	-0.566	-0.819
C4	-3.963	-3.086	2.614
H5	-5.009	-3.487	-1.167
C6	3.939	1.986	-0.483
H7	1.300	3.921	-2.776
C8	-0.502	0.588	-1.571
N9	-3.511	-3.945	4.570
H10	5.002	0.651	2.947
O11	5.849	3.157	-0.973
H12	-6.133	-0.735	0.311
H13	1.985	-0.262	2.028
C14	-4.498	-1.974	0.133
C15	1.751	1.953	-2.371

Bonds of each atom but hydrogen, with their lengths:
N1: C6 2.552, H10 1.895, H13 1.895
C3: C8 2.278, C14 2.766
C4: N9 2.184, C14 2.771
C6: N1 2.552, O11 2.293, C15 2.890
C8: C3 2.278, C15 2.753
N9: C4 2.184
O11: C6 2.293
C14: C3 2.766, C4 2.771, H5 2.059, H12 2.059
C15: H2 2.059, C6 2.890, H7 2.059, C8 2.753

Double bond: C6=O11
Triple bonds: C3#C8, C4#N9

SMILES: N#CCC#CCC(N)=O

Atoms in the order of the SMILES: N9, C4, C14, C3, C8, C15, C6, N1, O11